**Isomers (calculated, gas phase, 298.15 K)**

**C6H6ClN (±1.5 kJ/mol)**

isomer	ΔH relative to the lowest isomer listed (kJ/mol)
N#CC1=C[C@H](CCl)C1	143
C#CC/C=C/C=N/Cl	322
CC#CC[C@H](Cl)C#N	176
C=C(/C=C/Cl)CC#N	107
N#C/C=C/[C@H]1C[C@@H]1Cl	149
3-chloromethylpyridine, ClCc1cccnc1	0
N#CCCC=C=CCl	177

**C7H9NO3 (±0.9 kJ/mol)**

isomer,ΔH relative to the lowest isomer listed (kJ/mol)
CC(=O)/C=C\[C@H](C=O)C(N)=O,0
CC(=O)/C=C/[C@H](C=O)C(N)=O,10

**C11H10ClNO2S (±3 kJ/mol)**

isomer,ΔH relative to the lowest isomer listed (kJ/mol)
C=C[C@H](S/C=C\[N+](=O)[O-])c1ccc(Cl)cc1,0
C=C[C@H](S/C=C/c1ccc(Cl)cc1)[N+](=O)[O-],0